## Acidities, computed (gas phase, 298.15 K, machine-learned potential, ±3 kJ/mol)

### COC(=O)CC=Cc1cccc(CO)c1

ion formed,atom,deprotonation enthalpy (kJ/mol)
COC(=O)[CH-]C=Cc1cccc(CO)c1,C,1441
COC(=O)CC=Cc1cccc(C[O-])c1,O,1539

### COc1cccc2ccc(N)cc12

ion formed,atom,deprotonation enthalpy (kJ/mol)
COc1cccc2ccc([NH-])cc12,N,1514

### CC(C)(COCCC(=O)c1ccc[nH]1)C1CCCC1(Cl)CF

ion formed,atom,deprotonation enthalpy (kJ/mol)
CC(C)(COCCC(=O)c1ccc[n-]1)C1CCCC1(Cl)CF,N,1431
CC(C)(COC[CH-]C(=O)c1ccc[nH]1)C1CCCC1(Cl)CF,C,1474

### O=[N+]([O-])Cc1ccc(Cl)cc1

ion formed,atom,deprotonation enthalpy (kJ/mol)
O=[N+]([O-])[CH-]c1ccc(Cl)cc1,C,1411

### CC(=O)C1CCC(C2CCC2)C1=O

ion formed,atom,deprotonation enthalpy (kJ/mol)
CC(=O)[C-]1CCC(C2CCC2)C1=O,C,1418
CC(=O)C1CC[C-](C2CCC2)C1=O,C,1479
[CH2-]C(=O)C1CCC(C2CCC2)C1=O,C,1504

### CS(=O)c1cccc(C=COc2ccccc2)c1

ion formed,atom,deprotonation enthalpy (kJ/mol)
[CH2-]S(=O)c1cccc(C=COc2ccccc2)c1,C,1541

### CC(=O)Nc1ccn(C(C)C)c1

ion formed,atom,deprotonation enthalpy (kJ/mol)
CC(=O)[N-]c1ccn(C(C)C)c1,N,1490
[CH2-]C(=O)Nc1ccn(C(C)C)c1,C,1576

### C#Cc1[nH]nc(NS(=O)(=O)c2cncn2C)c1C(=O)O

ion formed,atom,deprotonation enthalpy (kJ/mol)
C#Cc1[nH]nc(NS(=O)(=O)c2cncn2C)c1C(=O)[O-],O,1335
C#Cc1[n-]nc(NS(=O)(=O)c2cncn2C)c1C(=O)O,N,1340
C#Cc1[nH]nc([N-]S(=O)(=O)c2cncn2C)c1C(=O)O,N,1380
[C-]#Cc1[nH]nc(NS(=O)(=O)c2cncn2C)c1C(=O)O,C,1459

### CSC1CNC(C(F)F)(N(C)C)C(OC(F)(F)F)(C(F)(F)F)C1

ion formed,atom,deprotonation enthalpy (kJ/mol)
CSC1C[N-]C(C(F)F)(N(C)C)C(OC(F)(F)F)(C(F)(F)F)C1,N,1508